# Enthalpies of homolysis of C=CP, calculated (isolated molecules, 298.15 K, ±1.5 kJ/mol)

| bond | radicals formed | enthalpy of homolysis (kJ/mol) |
| --- | --- | --- |
| C-P | vinyl radical, [CH]=C + [PH2] | 337.9 |
| C-H | [CH]=CP + hydrogen atom, [H] | 455.9 |
| C-H | C=[C]P + hydrogen atom, [H] | 439.3 |
| P-H | C=C[PH] + hydrogen atom, [H] | 318.4 |